Torsional profiles of O=C(Cl)C[N+](=O)[O-] (calculated, isolated molecules, the rest relaxed at each angle, atoms numbered as in the SMILES, hydrogens last, machine-learned potential, ±0.1 kcal/mol)

O1-C2-C4-N5 angle (degrees): energy (kcal/mol)
0: 0.0
15: 0.3
30: 1.0
45: 1.9
60: 2.3
75: 2.3
90: 1.9
105: 1.4
120: 1.1
135: 1.1
150: 1.3
165: 1.5
180: 1.6
195: 1.5
210: 1.3
225: 1.1
240: 1.1
255: 1.4
270: 1.9
285: 2.3
300: 2.3
315: 1.9
330: 1.0
345: 0.3